Calculated conformers of CN(C)[C@H]1NC[C@H](S)C[C@H](S(C)(=O)=O)[C@@]1(C)S (gas phase, atoms numbered as in the SMILES, hydrogens last, machine-learned potential, ±0.4 kJ/mol):

| conformer | shape | energy above the lowest (kJ/mol) |
| --- | --- | --- |
| 1 | C1-N2-C4-N5 -17°; C6-C7-S8-H29 -62°; C9-C10-S11-C12 179°; C10-C15-S17-H39 177° | 0.00 |
| 2 | C1-N2-C4-N5 -15°; C6-C7-S8-H29 171°; C9-C10-S11-C12 71°; C10-C15-S17-H39 170° | 9.12 |
| 3 | C1-N2-C4-N5 109°; C6-C7-S8-H29 -58°; C9-C10-S11-C12 -52°; C10-C15-S17-H39 171° | 9.31 |
| 4 | C1-N2-C4-N5 58°; C6-C7-S8-H29 53°; C9-C10-S11-C12 72°; C10-C15-S17-H39 -54° | 15.13 |
| 5 | C1-N2-C4-N5 54°; C6-C7-S8-H29 -61°; C9-C10-S11-C12 -179°; C10-C15-S17-H39 130° | 15.89 |